Reaction thermochemistry, calculated (isolated molecules, 298.15 K, ±3 kJ/mol)

| reaction | type | ΔH (kJ/mol) |
| --- | --- | --- |
| CC(=O)C=NOC(C)=O + methane (C) = CC=NOC(C)=O + acetaldehyde (CC=O) | exchange of groups with methane | 28 |
| CC(=O)C=NOC(C)=O + water (O) = CC(=O)ON=CC(C)(O)O | hydration of the carbonyl group | -19 |
| CC(=O)C=NOC(C)=O + chlorine (ClCl) = CC(=O)C=NOC(=O)CCl + hydrogen chloride (Cl) | chlorination of a saturated carbon | -92 |
| CC(=O)C=NOC(C)=O + hydrogen cyanide (C#N) = CC(=O)ON=CC(C)(O)C#N | addition of hydrogen cyanide to the carbonyl group | -36 |
| OCC=COCB(O)O = O=CC=COCB(O)O + hydrogen ([H][H]) | loss of hydrogen from the alcohol | 50 |
| OCC=COCB(O)O + hydrogen chloride (Cl) = OCC(Cl)COCB(O)O | addition of hydrogen chloride to the C=C bond | -52 |
| OCC=COCB(O)O + bromine (BrBr) = OCC(Br)C(Br)OCB(O)O | addition of bromine to the C=C bond | -122 |
| OCC=COCB(O)O + water (O) = OCC(O)COCB(O)O | addition of water to the C=C bond | -37 |
| NCc1ccc(S)[nH]1 + nitric acid (O[N+](=O)[O-]) = NCc1[nH]c(S)cc1[N+](=O)[O-] + water (O) | nitration of the aromatic ring with nitric acid | -135 |
| NCc1ccc(S)[nH]1 + nitric acid (O[N+](=O)[O-]) = NCc1cc([N+](=O)[O-])c(S)[nH]1 + water (O) | nitration of the aromatic ring with nitric acid | -131 |
| NCc1ccc(S)[nH]1 + chlorine (ClCl) = NCc1cc(Cl)c(S)[nH]1 + hydrogen chloride (Cl) | chlorination of the aromatic ring | -115 |
| NCc1ccc(S)[nH]1 + methane (C) = methylamine (CN) + Cc1ccc(S)[nH]1 | exchange of groups with methane | 23 |
| C#CC(=CCl)C1CC1 + chlorine (ClCl) = C#CC(=CCl)C1CC1Cl + hydrogen chloride (Cl) | chlorination of a saturated carbon | -115 |
| C#CC(=CCl)C1CC1 + 1,3-butadiene (C=CC=C) = C#CC1(C2CC2)CC=CCC1Cl | Diels-Alder reaction with 1,3-butadiene | -159 |
| C#CC(=CCl)C1CC1 + hydrogen bromide (Br) = C#CC(C(Cl)Br)C1CC1 | addition of hydrogen bromide to the C=C bond | -35 |
| C#CC(=CCl)C1CC1 + hydrogen ([H][H]) = C=CC(=CCl)C1CC1 | hydrogenation of the C#C bond to C=C | -172 |